# Bonds broken and formed (computed, gas phase, 298.15 K, bond dissociation enthalpies in kcal/mol, from a machine-learned potential, ±0.5 kcal/mol)

NCC1CCN(C=O)CC1 + Cl → O=CN1CCC(Cl)CC1 + CN
Broken: C-C in NCC1CCN(C=O)CC1 82.1, Cl-H in Cl 103.0
Formed: C-Cl in O=CN1CCC(Cl)CC1 85.5, C-H in CN 92.7
ΔH = 185.1 - 178.2 = 6.9 kcal/mol

NCC1CCN(Cc2ccccc2)CC1 + C → CN + CC1CCN(Cc2ccccc2)CC1
Broken: N-C in NCC1CCN(Cc2ccccc2)CC1 85.6, C-H in C 104.7
Formed: N-C in CN 84.2, C-H in CC1CCN(Cc2ccccc2)CC1 101.8
ΔH = 190.3 - 186.0 = 4.3 kcal/mol

NCC1CCN(O)CC1 + F → NCF + ON1CCCCC1
Broken: C-C in NCC1CCN(O)CC1 81.8, F-H in F 136.3
Formed: C-F in NCF 113.6, C-H in ON1CCCCC1 99.4
ΔH = 218.1 - 213.0 = 5.1 kcal/mol